## Heats of reaction (computed, gas phase, 298.15 K, ±0.8 kcal/mol)

reaction,reaction enthalpy (kcal/mol),ΔG (kcal/mol)
COC1NCCCC1Oc1nnns1 + ClCl (chlorine) -> COC1NCCCC1(Cl)Oc1nnns1 + Cl (hydrogen chloride),-27.8,-26.8
C=CC(SC=COC)P(C)C + Cl (hydrogen chloride) -> C=CC(SC(Cl)COC)P(C)C,-9.3,1.4
FC(F)(F)c1coc(-c2ccccc2)n1 + ClCl (chlorine) -> FC(F)(F)c1coc(-c2cccc(Cl)c2)n1 + Cl (hydrogen chloride),-28.7,-28.0
CC(=O)c1cccc([N+](=O)[O-])c1 + ClCl (chlorine) -> CC(=O)c1cc([N+](=O)[O-])ccc1Cl + Cl (hydrogen chloride),-23.8,-23.2
Cc1ccc(C(O)c2cc3c(nn2)CCCC3)cn1 + ClCl (chlorine) -> Cc1cc(Cl)c(C(O)c2cc3c(nn2)CCCC3)cn1 + Cl (hydrogen chloride),-29.1,-28.0